Distorted molecules: calculated forces (kJ/mol/Å, ±0.9) and positions (Å); atoms in the order of the SMILES, hydrogens last

O=C(CBr)C[C@H](O)S

Energy above the relaxed shape: 34.9 kJ/mol

atom Fx Fy Fz x y z
O1 -555.2 -149.0 105.0 -2.065 -0.747 -0.533
C2 624.5 124.8 -56.8 -0.994 -0.428 -0.779
C3 28.4 -100.9 -45.2 -0.645 0.452 -1.974
Br4 -45.5 43.6 54.7 0.487 -0.634 -3.228
C5 -4.5 195.0 -75.1 0.195 -0.841 0.167
C6 84.5 66.3 -161.9 0.069 0.012 1.444
O7 -18.2 -2.3 110.4 0.186 1.373 0.971
S8 -12.2 -16.0 52.8 1.339 -0.370 2.652
H9 -27.4 5.8 -12.0 -1.522 0.715 -2.535
H10 32.2 33.7 21.3 -0.054 1.304 -1.713
H11 -28.7 -152.9 21.7 0.112 -1.847 0.438
H12 -58.2 8.3 48.5 1.174 -0.687 -0.339
H13 -17.9 -16.4 29.3 -0.900 -0.143 1.898
H14 -2.2 -43.7 -76.6 0.218 1.941 1.770
H15 0.4 3.8 -16.3 2.381 -0.206 1.837

NC(=O)NS

Energy above the relaxed shape: 11.9 kJ/mol

atom Fx Fy Fz x y z
N1 -2.5 -180.0 52.9 -0.183 -1.080 -0.710
C2 -15.6 222.9 -221.1 -0.336 -0.566 0.532
O3 -34.2 -120.0 212.2 -0.742 -1.162 1.466
N4 2.0 -75.0 29.0 -0.112 0.833 0.591
S5 -21.5 5.5 -22.7 0.461 1.836 -0.608
H6 20.4 38.9 10.2 -0.569 -2.009 -0.834
H7 16.6 93.7 -95.4 -0.126 -0.516 -1.504
H8 -0.9 15.6 34.7 -0.148 1.185 1.524
H9 35.8 -1.7 0.4 1.763 1.564 -0.540

COC/C=C\C(=O)OCCOC

Energy above the relaxed shape: 242.0 kJ/mol

atom Fx Fy Fz x y z
C1 -61.6 -44.6 -224.5 1.015 4.859 -0.681
O2 59.2 618.2 66.7 1.215 4.010 0.418
C3 216.5 -602.5 118.1 0.928 2.791 0.145
C4 -152.1 -31.9 -404.3 1.247 2.002 1.538
C5 -4.4 -75.9 294.4 1.142 0.674 1.591
C6 244.5 740.9 419.5 0.726 -0.355 0.539
O7 -167.7 -16.6 -508.0 0.490 0.046 -0.521
O8 -87.1 -671.7 -6.9 0.859 -1.455 1.086
C9 98.9 0.6 -217.0 0.472 -2.508 0.153
C10 -471.3 134.7 -29.3 -0.970 -2.709 0.046
O11 237.6 -51.7 16.9 -1.328 -3.715 -0.914
C12 -58.8 459.6 446.0 -2.679 -3.992 -1.062
H13 56.9 11.3 96.1 0.006 4.711 -1.178
H14 3.3 24.5 75.7 1.679 4.566 -1.536
H15 16.7 -30.3 54.8 1.133 5.923 -0.489
H16 -140.2 -19.2 -21.5 -0.050 2.603 -0.206
H17 -57.9 17.6 48.7 1.626 2.361 -0.637
H18 29.8 45.6 64.3 1.458 2.611 2.375
H19 1.1 33.7 -133.5 1.281 0.240 2.632
H20 114.5 -101.9 103.8 0.875 -3.440 0.397
H21 -9.8 14.5 112.8 0.839 -2.287 -0.888
H22 68.0 -18.0 -83.1 -1.481 -2.886 1.044
H23 74.6 -57.9 71.7 -1.490 -1.781 -0.365
H24 9.7 -64.7 18.0 -3.198 -3.057 -1.396
H25 3.0 12.0 -92.8 -3.090 -4.252 -0.042
H26 -23.3 -326.3 -286.7 -2.884 -4.721 -1.693